## Calculated reaction thermochemistry (gas phase, 298.15 K, ±4 kJ/mol)

reaction,ΔH (kJ/mol),Gibbs energy of reaction (kJ/mol)
Fc1ccc2cccc(C(F)(F)F)c2c1 + O[N+](=O)[O-] ⇌ O=[N+]([O-])c1cc(C(F)(F)F)c2cc(F)ccc2c1 + O,-120.6,-114.6
Fc1ccc2cccc(C(F)(F)F)c2c1 + ClCl ⇌ Fc1ccc2cccc(C(F)(F)F)c2c1Cl + Cl,-70.6,-65.9
Fc1ccc2cccc(C(F)(F)F)c2c1 + O[N+](=O)[O-] ⇌ O=[N+]([O-])c1ccc2ccc(F)cc2c1C(F)(F)F + O,-80.7,-74.7
Fc1ccc2cccc(C(F)(F)F)c2c1 + ClCl ⇌ Fc1ccc2ccc(Cl)c(C(F)(F)F)c2c1 + Cl,-91.4,-88.3
Fc1ccc2cccc(C(F)(F)F)c2c1 + C ⇌ Cc1cccc2ccc(F)cc12 + FC(F)F,15.7,7.8
CC(=O)NC=[N+](C)[O-] + C ⇌ CC + C[N+]([O-])=CNC=O,40.3,40.0
CC(=O)NC=[N+](C)[O-] + O ⇌ CC(=O)O + C[N+]([O-])=CN,12.9,8.7
CC(=O)NC=[N+](C)[O-] + ClCl ⇌ C[N+]([O-])=CNC(=O)CCl + Cl,-105.0,-100.8
CC(=O)NC=[N+](C)[O-] + ClCl ⇌ CC(=O)NC=[N+]([O-])CCl + Cl,-101.7,-99.6